Electron affinities of radicals (calculated, isolated molecules, 298.15 K, machine-learned potential, ±2 kJ/mol)

radical,anion,electron affinity (kJ/mol)
[C]#Cc1ccnc(N)n1,[C-]#Cc1ccnc(N)n1,350
C#Cc1ccnc([NH])n1,C#Cc1ccnc([NH-])n1,254
[C]#CCC(C)(C)C(=O)O,[C-]#CCC(C)(C)C(=O)O,302
C#CCC(C)(C)C([O])=O,C#CCC(C)(C)C(=O)[O-],349
[CH2]S(=O)(=O)C1CCCC(C#N)C1,[CH2-]S(=O)(=O)C1CCCC(C#N)C1,252
CS(=O)(=O)[C]1CCCC(C#N)C1,CS(=O)(=O)[C-]1CCCC(C#N)C1,217
CS(=O)(=O)C1CCC[C](C#N)C1,CS(=O)(=O)C1CCC[C-](C#N)C1,172
[CH2]C(=O)C(=O)CC(=O)c1cccs1,[CH2-]C(=O)C(=O)CC(=O)c1cccs1,269
CC(=O)C(=O)[CH]C(=O)c1cccs1,CC(=O)C(=O)[CH-]C(=O)c1cccs1,322